**Geometry and vibrations, calculated (gas phase, Å, at the energy minimum)**

CC(C)(F)c1nc(C(=O)N[Si](C)(C)C)ccc1F, C12H18F2N2OSi

Harmonic vibrations (cm^-1): 27, 31, 55, 56, 89, 116, 125, 132, 140, 158, 159, 176, 187, 194, 222, 227, 257, 259, 272, 289, 297, 312, 327, 355, 392, 420, 452, 501, 527, 594, 609, 624, 636, 654, 682, 701, 709, 727, 744, 760, 781, 794, 813, 833, 859, 872, 880, 883, 889, 939, 947, 980, 996, 1020, 1110, 1142, 1158, 1203, 1239, 1247, 1278, 1288, 1290, 1296, 1316, 1325, 1407, 1419, 1440, 1454, 1459, 1463, 1464, 1470, 1472, 1481, 1482, 1488, 1502, 1516, 1518, 1629, 1641, 1729, 3029, 3032, 3032, 3051, 3059, 3112, 3112, 3114, 3115, 3128, 3129, 3132, 3145, 3150, 3151, 3213, 3231, 3564
Zero-point energy: 748.3 kJ/mol
Entropy at 298.15 K (vibrations below 60 cm^-1 counted as 60): 619.1 J/(mol K)
Rotational constants (GHz): 0.697, 0.191, 0.163

36
CC(C)(F)c1nc(C(=O)N[Si](C)(C)C)ccc1F C12H18F2N2OSi
C 1.0659 -4.1883 0.9218
C 1.7873 -2.8538 0.9291
C 1.4539 -2.0364 2.1556
F 3.1632 -3.1198 0.9772
C 1.5368 -2.0924 -0.3593
N 0.8054 -0.9817 -0.3049
C 0.5577 -0.2993 -1.4262
C -0.2743 0.9482 -1.3117
O -0.5324 1.6167 -2.3027
N -0.6976 1.2598 -0.0644
Si -1.6609 2.6924 0.2924
C -1.9232 2.6129 2.1343
C -0.7057 4.2094 -0.1898
C -3.2749 2.5969 -0.6197
C 1.0343 -0.6836 -2.6718
C 1.7948 -1.8395 -2.7525
C 2.0316 -2.5390 -1.5859
F 2.7423 -3.6675 -1.6502
H 1.3745 -4.7860 0.0679
H -0.0097 -4.0247 0.8711
H 1.2979 -4.7312 1.8362
H 1.9900 -1.0908 2.1416
H 0.3873 -1.8318 2.2006
H 1.7474 -2.6051 3.0356
H -0.3876 0.6052 0.6401
H -2.5070 3.4703 2.4720
H -0.9753 2.6272 2.6738
H -2.4661 1.7116 2.4218
H -1.2873 5.1128 0.0006
H -0.4651 4.1742 -1.2519
H 0.2261 4.2822 0.3717
H -3.8524 1.7265 -0.3071
H -3.8773 3.4873 -0.4322
H -3.0961 2.5238 -1.6920
H 0.7999 -0.0808 -3.5353
H 2.1966 -2.2055 -3.6856

CC(C)(N)c1ccc(Cl)nc1, C8H11ClN2

Harmonic vibrations (cm^-1): 41, 74, 176, 200, 254, 267, 300, 321, 325, 356, 374, 412, 438, 466, 492, 571, 610, 641, 761, 781, 857, 861, 908, 941, 950, 984, 1005, 1028, 1040, 1098, 1126, 1151, 1161, 1224, 1271, 1277, 1324, 1358, 1390, 1404, 1420, 1486, 1491, 1502, 1511, 1518, 1603, 1633, 1656, 3030, 3034, 3108, 3113, 3114, 3132, 3198, 3205, 3223, 3480, 3568
Zero-point energy: 474.0 kJ/mol
Entropy at 298.15 K (vibrations below 60 cm^-1 counted as 60): 423.0 J/(mol K)
Rotational constants (GHz): 2.649, 0.475, 0.440

22
CC(C)(N)c1ccc(Cl)nc1 C8H11ClN2
C 1.9364 -0.4523 -0.9641
C 1.0170 -0.3002 0.2480
C 1.5546 0.8094 1.1523
N 0.9644 -1.5271 1.0548
C -0.4106 0.0391 -0.1535
C -1.4526 -0.1185 0.7657
C -2.7427 0.2277 0.4104
C -2.9421 0.7284 -0.8738
Cl -4.5501 1.1674 -1.3537
N -1.9918 0.8928 -1.7666
C -0.7471 0.5489 -1.4013
H 2.0540 0.4822 -1.5123
H 1.5592 -1.2113 -1.6502
H 2.9245 -0.7603 -0.6217
H 0.9279 0.9148 2.0357
H 2.5702 0.5714 1.4736
H 1.5765 1.7598 0.6210
H 0.6679 -2.3070 0.4793
H 1.8945 -1.7487 1.3898
H -1.2393 -0.5260 1.7433
H -3.5741 0.1158 1.0889
H 0.0033 0.6936 -2.1654

CC(C)(N)c1cnn(C(F)F)c1, C7H11F2N3

Harmonic vibrations (cm^-1): 16, 41, 77, 125, 153, 228, 255, 280, 300, 333, 350, 366, 426, 438, 492, 502, 592, 634, 657, 690, 835, 842, 858, 882, 909, 941, 983, 1010, 1013, 1032, 1097, 1114, 1122, 1157, 1202, 1231, 1251, 1294, 1345, 1383, 1398, 1401, 1419, 1428, 1447, 1476, 1486, 1491, 1507, 1514, 1614, 1656, 3028, 3033, 3106, 3112, 3113, 3135, 3170, 3250, 3286, 3482, 3570
Zero-point energy: 488.0 kJ/mol
Entropy at 298.15 K (vibrations below 60 cm^-1 counted as 60): 449.2 J/(mol K)
Rotational constants (GHz): 1.983, 0.494, 0.467

23
CC(C)(N)c1cnn(C(F)F)c1 C7H11F2N3
C 0.1498 -1.8009 -1.5129
C -0.3060 -1.3140 -0.1386
C 0.2208 -2.2613 0.9419
N -1.7718 -1.2478 -0.1623
C 0.2020 0.0808 0.1055
C 1.4694 0.4925 0.5877
N 1.5779 1.8106 0.6526
N 0.3841 2.2609 0.2105
C 0.1537 3.6558 0.1813
F -0.8960 3.9788 0.9668
F -0.1748 4.0539 -1.0654
C -0.4690 1.2565 -0.1260
H -0.2289 -1.1389 -2.2887
H 1.2369 -1.8251 -1.5704
H -0.2245 -2.8096 -1.6976
H -0.1008 -1.9326 1.9301
H -0.1614 -3.2679 0.7682
H 1.3102 -2.3100 0.9361
H -2.1469 -2.1591 -0.3960
H -2.1189 -1.0182 0.7620
H 2.3044 -0.1162 0.8914
H 1.0496 4.1655 0.5194
H -1.4600 1.4464 -0.4955